## Effects of one substituent, computed (gas phase, 298.15 K, ±0.6 kcal/mol)

### Bond dissociation enthalpy

substituent	molecule	product	bond dissociation enthalpy (kcal/mol)
aminomethyl	CC(=O)OC(CN)Cc1ccc(N)cc1	CC(=O)OC([CH]c1ccc(N)cc1)CN + [H]	88.3
methylthio	CSC(Cc1ccc(N)cc1)OC(C)=O	CSC([CH]c1ccc(N)cc1)OC(C)=O + [H]	89.1
propynyl	CC#CC(Cc1ccc(N)cc1)OC(C)=O	CC#CC([CH]c1ccc(N)cc1)OC(C)=O + [H]	89.5
ethynyl	C#CC(Cc1ccc(N)cc1)OC(C)=O	C#CC([CH]c1ccc(N)cc1)OC(C)=O + [H]	89.5
cyanomethyl	CC(=O)OC(CC#N)Cc1ccc(N)cc1	CC(=O)OC([CH]c1ccc(N)cc1)CC#N + [H]	90.9

substituent	molecule	product	bond dissociation enthalpy (kcal/mol)
H	CN(C=O)Cc1cccs1	C[N]C=O + [CH2]c1cccs1	78.4
hydroxymethyl	O=CN(CCO)Cc1cccs1	O=C[N]CCO + [CH2]c1cccs1	78.9
4-fluorophenyl	O=CN(Cc1ccc(F)cc1)Cc1cccs1	O=C[N]Cc1ccc(F)cc1 + [CH2]c1cccs1	80.5
4-pyridyl	O=CN(Cc1ccncc1)Cc1cccs1	O=C[N]Cc1ccncc1 + [CH2]c1cccs1	80.8
bromo	O=CN(CBr)Cc1cccs1	O=C[N]CBr + [CH2]c1cccs1	84.1

### Condensation of the acid with methylamine with CN

substituent	molecule	product	reaction enthalpy (kcal/mol)
phenoxy	CN(C)N(Oc1ccccc1)C(=O)O	CNC(=O)N(Oc1ccccc1)N(C)C + O	-9.0
chloromethyl	CN(C)N(CCl)C(=O)O	CNC(=O)N(CCl)N(C)C + O	-8.0
carboxy	CN(C)N(C(=O)O)C(=O)O	CNC(=O)N(C(=O)O)N(C)C + O	-7.8
H	CN(C)NC(=O)O	CNC(=O)NN(C)C + O	-7.6
isopropenyl	C=C(C)N(C(=O)O)N(C)C	C=C(C)N(C(=O)NC)N(C)C + O	-7.3